# Calculated conformers of CP(C)[C@@]1(OCS)C[C@@](F)(C=O)C1 (isolated molecules, atoms numbered as in the SMILES, hydrogens last, ±0.1 kcal/mol)

conformer: shape | energy above the lowest (kcal/mol)
- 1: C1-P2-C4-O5 -52°; P2-C4-O5-C6 -163°; C4-O5-C6-S7 91°; O5-C6-S7-H22 68°; C8-C9-C11-O12 1° | 0.00
- 2: C1-P2-C4-O5 68°; P2-C4-O5-C6 62°; C4-O5-C6-S7 164°; O5-C6-S7-H22 -68°; C8-C9-C11-O12 42° | 0.08
- 3: C1-P2-C4-O5 -50°; P2-C4-O5-C6 -180°; C4-O5-C6-S7 -177°; O5-C6-S7-H22 -71°; C8-C9-C11-O12 58° | 1.54
- 4: C1-P2-C4-O5 167°; P2-C4-O5-C6 173°; C4-O5-C6-S7 172°; O5-C6-S7-H22 70°; C8-C9-C11-O12 39° | 2.14